## Computed enthalpies of isomers (isolated molecules, 298.15 K)

### C10H16O (±0.2 kcal/mol)

isomer: relative enthalpy (kcal/mol)
CCC/C=C/C(=O)CC1CC1: 0.0
CCC/C=C\C(=O)CC1CC1: 1.5

### C9H11NO3 (±0.2 kcal/mol)

C=C(CO/C=C\CC#N)CC(=O)O: 0.0
C=C(CO/C=C/CC#N)CC(=O)O: 0.4

### C13H17NO2Si (±0.7 kcal/mol)

C[Si](C)(C)COC(=O)Cc1ccc(C#N)cc1: 0.0
C[Si](C)(C)CC(=O)[C@H](O)c1ccc(C#N)cc1: 1.4
C=C(/C=C/[Si](C)(C)C)c1ccc([N+](=O)[O-])cc1: 80.9
C[Si](C)(C)[C@@H]1[C@H]2[C@H](c3ccc([N+](=O)[O-])cc3)[C@H]21: 108.4

### C11H16N2O7S3 (±0.3 kcal/mol)

CS(=O)(=O)[C@]1(CCO)SC[C@H]([N+](=O)[O-])[C@H]1S(=O)(=O)c1ccc[nH]1: 0.0
CS(=O)(=O)[C@]1(CCO)SC[C@@H]([N+](=O)[O-])[C@@H]1S(=O)(=O)c1ccc[nH]1: 1.9
CS(=O)(=O)[C@]1(CCO)SC[C@@H]([N+](=O)[O-])[C@H]1S(=O)(=O)c1ccc[nH]1: 4.8
CS(=O)(=O)[C@]1(CCO)SC[C@H]([N+](=O)[O-])[C@@H]1S(=O)(=O)c1ccc[nH]1: 8.7

### C7H13FSi (±0.19 kcal/mol)

C=C(/C=C\F)[Si](C)(C)C: 0.0
C=C(/C=C/F)[Si](C)(C)C: 0.1

### C7H9NO (±0.19 kcal/mol)

N#C[C@H]1O[C@@H]1C1CCC1: 0.0
N#C[C@H]1O[C@H]1C1CCC1: 0.4